# Conformers, calculated (isolated molecules, atoms numbered as in the SMILES, hydrogens last, from a machine-learned potential, ±0.1 kcal/mol)

## CC#C/C=C\c1cccc(Cc2ccccc2)c1

conformer,shape,relative energy (kcal/mol)
1,C4-C5-C6-C7 -159°; C9-C10-C11-C12 124°; C10-C11-C12-C13 -35°,0.00
2,C4-C5-C6-C7 164°; C9-C10-C11-C12 -127°; C10-C11-C12-C13 38°,0.09
3,C4-C5-C6-C7 -160°; C9-C10-C11-C12 121°; C10-C11-C12-C13 146°,0.10
4,C4-C5-C6-C7 -152°; C9-C10-C11-C12 85°; C10-C11-C12-C13 50°,1.06
5,C4-C5-C6-C7 6°; C9-C10-C11-C12 119°; C10-C11-C12-C13 128°,1.90

## CC#C/C=C/c1cccc(N)c1

conformer,shape,relative energy (kcal/mol)
1,C4-C5-C6-C7 174°; C9-C10-N11-H21 28°,0.00
2,C4-C5-C6-C7 4°; C9-C10-N11-H21 -157°,0.03